Computed bond strengths (isolated molecules, 298.15 K, ±2 kJ/mol)

CC1CCC(O)CC1:

| bond | radicals formed | bond dissociation enthalpy (kJ/mol) |
| --- | --- | --- |
| C-C | methyl radical ([CH3]) + OC1CC[CH]CC1 | 374.2 |
| C-O | CC1CC[CH]CC1 + hydroxyl radical ([OH]) | 401.6 |
| C-H | [CH2]C1CCC(O)CC1 + hydrogen atom ([H]) | 425.9 |
| C-H | C[C]1CCC(O)CC1 + hydrogen atom ([H]) | 407.5 |
| C-H | CC1[CH]CC(O)CC1 + hydrogen atom ([H]) | 415.1 |
| C-H | CC1C[CH]C(O)CC1 + hydrogen atom ([H]) | 417.2 |
| C-H | CC1CC[C](O)CC1 + hydrogen atom ([H]) | 394.0 |
| O-H | CC1CCC([O])CC1 + hydrogen atom ([H]) | 441.9 |

CCC1CCC(C)CC1:

| bond | radicals formed | bond dissociation enthalpy (kJ/mol) |
| --- | --- | --- |
| C-C | methyl radical ([CH3]) + [CH2]C1CCC(C)CC1 | 372.7 |
| C-C | ethyl radical ([CH2]C) + CC1CC[CH]CC1 | 367.2 |
| C-C | CCC1CC[CH]CC1 + methyl radical ([CH3]) | 373.9 |
| C-H | [CH2]CC1CCC(C)CC1 + hydrogen atom ([H]) | 423.9 |
| C-H | C[CH]C1CCC(C)CC1 + hydrogen atom ([H]) | 412.6 |
| C-H | CC[C]1CCC(C)CC1 + hydrogen atom ([H]) | 407.3 |
| C-H | CCC1[CH]CC(C)CC1 + hydrogen atom ([H]) | 414.5 |
| C-H | CCC1C[CH]C(C)CC1 + hydrogen atom ([H]) | 414.9 |
| C-H | CCC1CC[C](C)CC1 + hydrogen atom ([H]) | 407.0 |
| C-H | [CH2]C1CCC(CC)CC1 + hydrogen atom ([H]) | 425.6 |

COC1CCC(F)CC1:

| bond | radicals formed | bond dissociation enthalpy (kJ/mol) |
| --- | --- | --- |
| C-O | methyl radical ([CH3]) + [O]C1CCC(F)CC1 | 350.8 |
| C-O | methoxy radical (C[O]) + FC1CC[CH]CC1 | 364.4 |
| C-F | COC1CC[CH]CC1 + fluorine atom ([F]) | 485.3 |
| C-H | [CH2]OC1CCC(F)CC1 + hydrogen atom ([H]) | 398.3 |
| C-H | CO[C]1CCC(F)CC1 + hydrogen atom ([H]) | 400.6 |
| C-H | COC1[CH]CC(F)CC1 + hydrogen atom ([H]) | 421.6 |
| C-H | COC1C[CH]C(F)CC1 + hydrogen atom ([H]) | 420.9 |
| C-H | COC1CC[C](F)CC1 + hydrogen atom ([H]) | 412.9 |

CSC1CCC(N)CC1:

| bond | radicals formed | bond dissociation enthalpy (kJ/mol) |
| --- | --- | --- |
| C-S | methyl radical ([CH3]) + NC1CCC([S])CC1 | 308.3 |
| C-S | C[S] + NC1CC[CH]CC1 | 304.6 |
| C-N | CSC1CC[CH]CC1 + amino radical ([NH2]) | 363.6 |
| C-H | [CH2]SC1CCC(N)CC1 + hydrogen atom ([H]) | 391.6 |
| C-H | CS[C]1CCC(N)CC1 + hydrogen atom ([H]) | 387.8 |
| C-H | CSC1[CH]CC(N)CC1 + hydrogen atom ([H]) | 411.1 |
| C-H | CSC1C[CH]C(N)CC1 + hydrogen atom ([H]) | 417.9 |
| C-H | CSC1CC[C](N)CC1 + hydrogen atom ([H]) | 381.7 |
| N-H | CSC1CCC([NH])CC1 + hydrogen atom ([H]) | 421.5 |

CSC1CCC(S)CC1:

| bond | radicals formed | bond dissociation enthalpy (kJ/mol) |
| --- | --- | --- |
| C-S | methyl radical ([CH3]) + [S]C1CCC(S)CC1 | 308.0 |
| C-S | C[S] + SC1CC[CH]CC1 | 302.9 |
| C-S | CSC1CC[CH]CC1 + sulfanyl radical ([SH]) | 313.0 |
| C-H | [CH2]SC1CCC(S)CC1 + hydrogen atom ([H]) | 389.7 |
| C-H | CS[C]1CCC(S)CC1 + hydrogen atom ([H]) | 386.2 |
| C-H | CSC1[CH]CC(S)CC1 + hydrogen atom ([H]) | 409.2 |
| C-H | CSC1C[CH]C(S)CC1 + hydrogen atom ([H]) | 412.2 |
| C-H | CSC1CC[C](S)CC1 + hydrogen atom ([H]) | 389.6 |
| S-H | CSC1CCC([S])CC1 + hydrogen atom ([H]) | 366.4 |

FC1CCC(F)CC1:

| bond | radicals formed | bond dissociation enthalpy (kJ/mol) |
| --- | --- | --- |
| C-F | fluorine atom ([F]) + FC1CC[CH]CC1 | 485.1 |
| C-H | F[C]1CCC(F)CC1 + hydrogen atom ([H]) | 414.5 |
| C-H | FC1[CH]CC(F)CC1 + hydrogen atom ([H]) | 421.4 |

FC1CCC(S)CC1:

| bond | radicals formed | bond dissociation enthalpy (kJ/mol) |
| --- | --- | --- |
| C-F | fluorine atom ([F]) + SC1CC[CH]CC1 | 482.5 |
| C-S | FC1CC[CH]CC1 + sulfanyl radical ([SH]) | 313.7 |
| C-H | F[C]1CCC(S)CC1 + hydrogen atom ([H]) | 412.6 |
| C-H | FC1[CH]CC(S)CC1 + hydrogen atom ([H]) | 419.1 |
| C-H | FC1C[CH]C(S)CC1 + hydrogen atom ([H]) | 416.3 |
| C-H | FC1CC[C](S)CC1 + hydrogen atom ([H]) | 390.8 |
| S-H | FC1CCC([S])CC1 + hydrogen atom ([H]) | 366.9 |

N#CC1CCC(F)CC1:

| bond | radicals formed | bond dissociation enthalpy (kJ/mol) |
| --- | --- | --- |
| C-C | [C]#N + FC1CC[CH]CC1 | 505.5 |
| C-F | N#CC1CC[CH]CC1 + fluorine atom ([F]) | 483.7 |
| C-H | N#C[C]1CCC(F)CC1 + hydrogen atom ([H]) | 381.6 |
| C-H | N#CC1[CH]CC(F)CC1 + hydrogen atom ([H]) | 422.8 |
| C-H | N#CC1C[CH]C(F)CC1 + hydrogen atom ([H]) | 422.7 |
| C-H | N#CC1CC[C](F)CC1 + hydrogen atom ([H]) | 415.2 |